Acidities (calculated, gas phase, 298.15 K, from a machine-learned potential, ±0.5 kcal/mol):

CN(C)N1CCC([N+](=O)[O-])C1

| ion formed | atom | deprotonation enthalpy (kcal/mol) |
| --- | --- | --- |
| CN(C)N1CC[C-]([N+](=O)[O-])C1 | C | 353.0 |

CN1CCC(C(=O)O)C1

| ion formed | atom | deprotonation enthalpy (kcal/mol) |
| --- | --- | --- |
| CN1CCC(C(=O)[O-])C1 | O | 344.2 |
| CN1CC[C-](C(=O)O)C1 | C | 368.1 |

CN1CCC(C(N)=O)C1

| ion formed | atom | deprotonation enthalpy (kcal/mol) |
| --- | --- | --- |
| CN1CCC(C([NH-])=O)C1 | N | 360.2 |
| CN1CC[C-](C(N)=O)C1 | C | 375.4 |

CN1CCC(C=O)C1

| ion formed | atom | deprotonation enthalpy (kcal/mol) |
| --- | --- | --- |
| CN1CC[C-](C=O)C1 | C | 363.4 |

CN1CCC(CN)C1

| ion formed | atom | deprotonation enthalpy (kcal/mol) |
| --- | --- | --- |
| CN1CCC(C[NH-])C1 | N | 393.0 |